Heats of reaction (computed, gas phase, 298.15 K, from a machine-learned potential, ±3 kJ/mol)

reaction,reaction enthalpy (kJ/mol)
O=C1OC(F)CC1C1CC1 + [H][H] ⇌ CC(C)C1CC(F)OC1=O,-159.9
O=C1OC(F)CC1C1CC1 + [H][H] ⇌ CCCC1CC(F)OC1=O,-154.6
O=C(O)NS + CO ⇌ COC(=O)NS + O,-19.2
O=C(O)NS + O ⇌ NS + O=C(O)O,14.0
CSc1cocc1N(C)C + O[N+](=O)[O-] ⇌ CSc1coc([N+](=O)[O-])c1N(C)C + O,-97.0
CSc1cocc1N(C)C + ClCl ⇌ CSc1c(N(C)C)coc1Cl + Cl,-112.2